**Enthalpies of isomers of C12H27NOSSi (computed, gas phase, 298.15 K, ±0.7 kcal/mol)**

isomer: relative enthalpy (kcal/mol)
C[Si](C)(C)[C@H](CO)[C@H]1CCCCCN[C@@H]1S: 0.0
C[C@H](CS[C@H]1CCOC1)C[Si](C)(C)CCN: 1.1